**Conformers, computed (gas phase, atoms numbered as in the SMILES, hydrogens last, machine-learned potential, ±0.4 kJ/mol)**

C#CCCc1cccc(C(C)=O)c1:

{"conformer": "1", "shape": "C2-C3-C4-C5 65°; C3-C4-C5-C6 88°; C8-C9-C10-C11 -177°", "energy_above_the_lowest_kj_per_mol": 0.00}
{"conformer": "2", "shape": "C2-C3-C4-C5 -65°; C3-C4-C5-C6 94°; C8-C9-C10-C11 1°", "energy_above_the_lowest_kj_per_mol": 0.02}
{"conformer": "3", "shape": "C2-C3-C4-C5 -180°; C3-C4-C5-C6 91°; C8-C9-C10-C11 1°", "energy_above_the_lowest_kj_per_mol": 0.46}
{"conformer": "4", "shape": "C2-C3-C4-C5 180°; C3-C4-C5-C6 89°; C8-C9-C10-C11 180°", "energy_above_the_lowest_kj_per_mol": 1.03}
{"conformer": "5", "shape": "C2-C3-C4-C5 64°; C3-C4-C5-C6 83°; C8-C9-C10-C11 0°", "energy_above_the_lowest_kj_per_mol": 1.11}

CC(=O)Oc1ccc(N(C)C)cc1:

{"conformer": "1", "shape": "C1-C2-O4-C5 180°; C2-O4-C5-C6 63°; C7-C8-N9-C10 -19°", "energy_above_the_lowest_kj_per_mol": 0.00}
{"conformer": "2", "shape": "C1-C2-O4-C5 180°; C2-O4-C5-C6 97°; C7-C8-N9-C10 17°", "energy_above_the_lowest_kj_per_mol": 0.52}
{"conformer": "3", "shape": "C1-C2-O4-C5 0°; C2-O4-C5-C6 92°; C7-C8-N9-C10 17°", "energy_above_the_lowest_kj_per_mol": 13.86}

CC(=O)CCOC(=O)OCC(C)=O:

{"conformer": "1", "shape": "C1-C2-C4-C5 179°; C2-C4-C5-O6 -177°; C4-C5-O6-C7 -78°; C5-O6-C7-O8 -4°; O6-C7-O9-C10 -173°", "energy_above_the_lowest_kj_per_mol": 0.00}
{"conformer": "2", "shape": "C1-C2-C4-C5 176°; C2-C4-C5-O6 175°; C4-C5-O6-C7 78°; C5-O6-C7-O8 -1°; O6-C7-O9-C10 179°", "energy_above_the_lowest_kj_per_mol": 2.73}
{"conformer": "3", "shape": "C1-C2-C4-C5 178°; C2-C4-C5-O6 180°; C4-C5-O6-C7 177°; C5-O6-C7-O8 1°; O6-C7-O9-C10 174°", "energy_above_the_lowest_kj_per_mol": 4.58}
{"conformer": "4", "shape": "C1-C2-C4-C5 157°; C2-C4-C5-O6 -71°; C4-C5-O6-C7 -81°; C5-O6-C7-O8 2°; O6-C7-O9-C10 174°", "energy_above_the_lowest_kj_per_mol": 5.15}
{"conformer": "5", "shape": "C1-C2-C4-C5 92°; C2-C4-C5-O6 -175°; C4-C5-O6-C7 81°; C5-O6-C7-O8 -1°; O6-C7-O9-C10 -174°", "energy_above_the_lowest_kj_per_mol": 8.23}